# Computed enthalpies of homolysis of CC(=O)Nc1cc(C#N)cc([N+](=O)[O-])c1 (gas phase, 298.15 K, ±0.6 kcal/mol)

| bond | radicals formed | enthalpy of homolysis (kcal/mol) |
| --- | --- | --- |
| C-C | methyl radical ([CH3]) + N#Cc1cc(N[C]=O)cc([N+](=O)[O-])c1 | 89.7 |
| C-N | acetyl radical (C[C]=O) + N#Cc1cc([NH])cc([N+](=O)[O-])c1 | 85.6 |
| C-N | CC([NH])=O + N#Cc1c[c]cc([N+](=O)[O-])c1 | 111.0 |
| C-C | CC(=O)Nc1c[c]cc([N+](=O)[O-])c1 + [C]#N | 131.4 |
| C-H | [CH2]C(=O)Nc1cc(C#N)cc([N+](=O)[O-])c1 + hydrogen atom ([H]) | 98.1 |
| N-H | CC(=O)[N]c1cc(C#N)cc([N+](=O)[O-])c1 + hydrogen atom ([H]) | 100.1 |
| C-H | CC(=O)Nc1[c]c(C#N)cc([N+](=O)[O-])c1 + hydrogen atom ([H]) | 115.0 |
| C-H | CC(=O)Nc1cc(C#N)[c]c([N+](=O)[O-])c1 + hydrogen atom ([H]) | 118.1 |
| C-H | CC(=O)Nc1[c]c([N+](=O)[O-])cc(C#N)c1 + hydrogen atom ([H]) | 116.2 |
| C-N | CC(=O)Nc1c[c]cc(C#N)c1 + O=[N+][O-] | 71.3 |